## Electron affinities of radicals (calculated, gas phase, 298.15 K, from a machine-learned potential, ±2 kJ/mol)

radical: anion; electron affinity (kJ/mol)
[CH2]C(=O)CNC(=O)NC(C)(C)C: [CH2-]C(=O)CNC(=O)NC(C)(C)C; 221
CC(=O)[CH]NC(=O)NC(C)(C)C: CC(=O)[CH-]NC(=O)NC(C)(C)C; 187
CC(=O)C[N]C(=O)NC(C)(C)C: CC(=O)C[N-]C(=O)NC(C)(C)C; 272
CC(=O)CNC(=O)[N]C(C)(C)C: CC(=O)CNC(=O)[N-]C(C)(C)C; 268
[CH2]C(=O)CNC(=O)NCC#N: [CH2-]C(=O)CNC(=O)NCC#N; 278
CC(=O)[CH]NC(=O)NCC#N: CC(=O)[CH-]NC(=O)NCC#N; 229
CC(=O)C[N]C(=O)NCC#N: CC(=O)C[N-]C(=O)NCC#N; 324
CC(=O)CNC(=O)[N]CC#N: CC(=O)CNC(=O)[N-]CC#N; 321
CC(=O)CNC(=O)N[CH]C#N: CC(=O)CNC(=O)N[CH-]C#N; 174